Bond dissociation enthalpies (calculated, isolated molecules, 298.15 K, ±0.5 kcal/mol):

**CC(=O)OC(O)(O)CC1CC1**

| bond | radicals formed | bond dissociation enthalpy (kcal/mol) |
| --- | --- | --- |
| C-C | [CH3] + O=[C]OC(O)(O)CC1CC1 | 94.9 |
| C-O | C[C]=O + [O]C(O)(O)CC1CC1 | 103.9 |
| C-O | CC([O])=O + O[C](O)CC1CC1 | 96.9 |
| C-O | CC(=O)O[C](O)CC1CC1 + [OH] | 103.6 |
| C-C | CC(=O)O[C](O)O + [CH2]C1CC1 | 89.2 |
| C-C | [CH2]C(O)(O)OC(C)=O + [CH]1CC1 | 101.4 |
| C-H | [CH2]C(=O)OC(O)(O)CC1CC1 + [H] | 98.7 |
| O-H | CC(=O)OC([O])(O)CC1CC1 + [H] | 110.7 |
| C-H | CC(=O)OC(O)(O)[CH]C1CC1 + [H] | 99.2 |
| C-H | CC(=O)OC(O)(O)C[C]1CC1 + [H] | 107.0 |
| C-H | CC(=O)OC(O)(O)CC1[CH]C1 + [H] | 108.8 |

**CC(C)(C)C1CC(C=O)C(=O)O1**

| bond | radicals formed | bond dissociation enthalpy (kcal/mol) |
| --- | --- | --- |
| C-C | [CH3] + C[C](C)C1CC(C=O)C(=O)O1 | 87.9 |
| C-C | C[C](C)C + O=CC1C[CH]OC1=O | 87.5 |
| C-C | CC(C)(C)C1C[CH]C(=O)O1 + [CH]=O | 77.3 |
| C-H | [CH2]C(C)(C)C1CC(C=O)C(=O)O1 + [H] | 101.8 |
| C-H | CC(C)(C)[C]1CC(C=O)C(=O)O1 + [H] | 96.4 |
| C-H | CC(C)(C)C1[CH]C(C=O)C(=O)O1 + [H] | 99.2 |
| C-H | CC(C)(C)C1C[C](C=O)C(=O)O1 + [H] | 87.9 |
| C-H | CC(C)(C)C1CC([C]=O)C(=O)O1 + [H] | 91.7 |

**NCCn1nnc2c1N(C=NO)C(C(F)(F)F)C2**

| bond | radicals formed | bond dissociation enthalpy (kcal/mol) |
| --- | --- | --- |
| C-N | [NH2] + [CH2]Cn1nnc2c1N(C=NO)C(C(F)(F)F)C2 | 87.6 |
| C-C | [CH2]N + [CH2]n1nnc2c1N(C=NO)C(C(F)(F)F)C2 | 80.0 |
| C-N | [CH2]CN + ON=CN1C2=C(CC1C(F)(F)F)N=N[N]2 | 77.2 |
| C-N | NCCn1nnc2c1[N]C(C(F)(F)F)C2 + [CH]=NO | 74.6 |
| N-O | [N]=CN1c2c(nnn2CCN)CC1C(F)(F)F + [OH] | 62.4 |
| C-C | NCCn1nnc2c1N(C=NO)[CH]C2 + F[C](F)F | 90.7 |
| C-F | NCCn1nnc2c1N(C=NO)C([C](F)F)C2 + [F] | 126.8 |
| N-H | [NH]CCn1nnc2c1N(C=NO)C(C(F)(F)F)C2 + [H] | 100.7 |
| C-H | N[CH]Cn1nnc2c1N(C=NO)C(C(F)(F)F)C2 + [H] | 92.5 |
| C-H | NC[CH]n1nnc2c1N(C=NO)C(C(F)(F)F)C2 + [H] | 95.7 |
| C-H | NCCn1nnc2c1N([C]=NO)C(C(F)(F)F)C2 + [H] | 105.2 |
| O-H | NCCn1nnc2c1N(C=N[O])C(C(F)(F)F)C2 + [H] | 87.3 |
| C-H | NCCn1nnc2c1N(C=NO)[C](C(F)(F)F)C2 + [H] | 94.0 |
| C-H | NCCn1nnc2c1N(C=NO)C(C(F)(F)F)[CH]2 + [H] | 89.2 |

**CC(=O)Nc1ccc(C=O)cc1**

| bond | radicals formed | bond dissociation enthalpy (kcal/mol) |
| --- | --- | --- |
| C-C | [CH3] + O=[C]Nc1ccc(C=O)cc1 | 88.5 |
| C-N | C[C]=O + [NH]c1ccc(C=O)cc1 | 83.5 |
| C-N | CC([NH])=O + O=Cc1cc[c]cc1 | 110.7 |
| C-C | CC(=O)Nc1cc[c]cc1 + [CH]=O | 100.8 |
| C-H | [CH2]C(=O)Nc1ccc(C=O)cc1 + [H] | 97.9 |
| N-H | CC(=O)[N]c1ccc(C=O)cc1 + [H] | 97.4 |
| C-H | CC(=O)Nc1[c]cc(C=O)cc1 + [H] | 113.0 |
| C-H | CC(=O)Nc1c[c]c(C=O)cc1 + [H] | 113.2 |
| C-H | CC(=O)Nc1ccc([C]=O)cc1 + [H] | 91.0 |